## Calculated acidities (gas phase, 298.15 K, from a machine-learned potential, ±0.5 kcal/mol)

### COc1cc(CN)[nH]n1

| ion formed | atom | deprotonation enthalpy (kcal/mol) |
| --- | --- | --- |
| COc1cc(CN)[n-]n1 | N | 351.5 |
| COc1cc(C[NH-])[nH]n1 | N | 380.7 |

### CCN1CCC(C(C)=O)CC1

| ion formed | atom | deprotonation enthalpy (kcal/mol) |
| --- | --- | --- |
| [CH2-]C(=O)C1CCN(CC)CC1 | C | 366.1 |
| CCN1CC[C-](C(C)=O)CC1 | C | 366.5 |

### CS(=O)(=O)c1nn[nH]n1

| ion formed | atom | deprotonation enthalpy (kcal/mol) |
| --- | --- | --- |
| CS(=O)(=O)c1nn[n-]n1 | N | 313.8 |
| [CH2-]S(=O)(=O)c1nn[nH]n1 | C | 356.5 |

### CCNC(=O)CCl

| ion formed | atom | deprotonation enthalpy (kcal/mol) |
| --- | --- | --- |
| CC[N-]C(=O)CCl | N | 355.1 |
| CCNC(=O)[CH-]Cl | C | 368.1 |

### COC(=O)C(O)C(F)(F)F

| ion formed | atom | deprotonation enthalpy (kcal/mol) |
| --- | --- | --- |
| COC(=O)C([O-])C(F)(F)F | O | 355.1 |
| COC(=O)[C-](O)C(F)(F)F | C | 355.2 |

### CC(C[Si](C)(C)C)OC(=O)CN(C)C

| ion formed | atom | deprotonation enthalpy (kcal/mol) |
| --- | --- | --- |
| CC(C[Si](C)(C)C)OC(=O)[CH-]N(C)C | C | 364.6 |